Bond strengths, calculated (isolated molecules, 298.15 K, machine-learned potential, ±2 kJ/mol)

CS(=O)(=O)c1cc2cccc(Cl)c2[nH]1

bond  radicals formed                           bond dissociation enthalpy (kJ/mol)
C-H   CS(=O)(=O)c1[c]c2cccc(Cl)c2[nH]1 + [H]    507
C-H   CS(=O)(=O)c1cc2cc[c]c(Cl)c2[nH]1 + [H]    480
C-H   CS(=O)(=O)c1cc2[c]ccc(Cl)c2[nH]1 + [H]    478
C-H   CS(=O)(=O)c1cc2c[c]cc(Cl)c2[nH]1 + [H]    475
C-H   [CH2]S(=O)(=O)c1cc2cccc(Cl)c2[nH]1 + [H]  434
C-Cl  CS(=O)(=O)c1cc2ccc[c]c2[nH]1 + [Cl]       412
N-H   CS(=O)(=O)C1=Cc2cccc(Cl)c2[N]1 + [H]      400
C-S   C[S](=O)=O + Clc1cccc2c[c][nH]c12         370
C-S   [CH3] + O=[S](=O)c1cc2cccc(Cl)c2[nH]1     304

CS(=O)(=O)c1cc2cccc(F)c2[nH]1

bond  radicals formed                          bond dissociation enthalpy (kJ/mol)
C-F   CS(=O)(=O)c1cc2ccc[c]c2[nH]1 + [F]       526
C-H   CS(=O)(=O)c1[c]c2cccc(F)c2[nH]1 + [H]    508
C-H   CS(=O)(=O)c1cc2cc[c]c(F)c2[nH]1 + [H]    484
C-H   CS(=O)(=O)c1cc2[c]ccc(F)c2[nH]1 + [H]    479
C-H   CS(=O)(=O)c1cc2c[c]cc(F)c2[nH]1 + [H]    475
C-H   [CH2]S(=O)(=O)c1cc2cccc(F)c2[nH]1 + [H]  434
N-H   CS(=O)(=O)C1=Cc2cccc(F)c2[N]1 + [H]      396
C-S   C[S](=O)=O + Fc1cccc2c[c][nH]c12         370
C-S   [CH3] + O=[S](=O)c1cc2cccc(F)c2[nH]1     304

CS(=O)(=O)c1cc2cccc(N)c2[nH]1

bond  radicals formed                          bond dissociation enthalpy (kJ/mol)
C-H   CS(=O)(=O)c1[c]c2cccc(N)c2[nH]1 + [H]    506
C-H   CS(=O)(=O)c1cc2[c]ccc(N)c2[nH]1 + [H]    479
C-H   CS(=O)(=O)c1cc2cc[c]c(N)c2[nH]1 + [H]    476
C-H   CS(=O)(=O)c1cc2c[c]cc(N)c2[nH]1 + [H]    473
C-N   CS(=O)(=O)c1cc2ccc[c]c2[nH]1 + [NH2]     438
C-H   [CH2]S(=O)(=O)c1cc2cccc(N)c2[nH]1 + [H]  434
C-S   C[S](=O)=O + Nc1cccc2c[c][nH]c12         373
N-H   CS(=O)(=O)C1=Cc2cccc(N)c2[N]1 + [H]      360
N-H   CS(=O)(=O)c1cc2cccc([NH])c2[nH]1 + [H]   358
C-S   [CH3] + Nc1cccc2cc([S](=O)=O)[nH]c12     302